Bonds broken and formed (calculated, gas phase, 298.15 K, bond dissociation enthalpies in kcal/mol, ±0.5 kcal/mol)

CSCOC(F)(F)F + O (water) -> CSCO + OC(F)(F)F
Broken: C-O in CSCOC(F)(F)F 89.6, O-H in O (water) 118.6
Formed: C-O in CSCO 88.1, O-H in OC(F)(F)F 119.5
ΔH = 208.2 - 207.6 = 0.6 kcal/mol